**Computed isomers (isolated molecules, 298.15 K)**

**C7H13NO2 (±0.8 kJ/mol)**

| isomer | relative enthalpy (kJ/mol) |
| --- | --- |
| C=C[C@@H](COC)O/C=C\N | 0.0 |
| C=C[C@@H](COC)O/C=C/N | 18.3 |

**C8H13N (±0.8 kJ/mol)**

| isomer | relative enthalpy (kJ/mol) |
| --- | --- |
| C=CC(C=C)N/C=C/C | 0.0 |
| C=CC(C=C)N/C=C\C | 0.0 |

**C16H19BO4 (±1.3 kJ/mol)**

| isomer | relative enthalpy (kJ/mol) |
| --- | --- |
| CC(C)(C)Oc1ccc(B(O)O)c(/C=C/c2ccco2)c1 | 0.0 |
| CC(C)(C)Oc1ccc(B(O)O)c(/C=C\c2ccco2)c1 | 6.0 |

**C7H9NO2 (±0.8 kJ/mol)**

| isomer | relative enthalpy (kJ/mol) |
| --- | --- |
| C#C[C@@H]1C[C@@H](C(N)=O)CO1 | 0.0 |
| C#C[C@@H]1C[C@H](C(N)=O)CO1 | 0.4 |

**C5H7ClO2 (±0.8 kJ/mol)**

| isomer | relative enthalpy (kJ/mol) |
| --- | --- |
| O=CC[C@@H](Cl)[C@@H]1CO1 | 0.0 |
| O=CC[C@@H](Cl)[C@H]1CO1 | 2.5 |

**C6H11NO3S (±2 kJ/mol)**

| isomer | relative enthalpy (kJ/mol) |
| --- | --- |
| CC(=O)OCN(C)C(=O)CS | 0.0 |
| CC(=O)N/C=C\CS(C)(=O)=O | 48.4 |
| COCCC(=O)/N=C\[S@@](C)=O | 226.2 |

**C13H18ClN5O (±1.3 kJ/mol)**

| isomer | relative enthalpy (kJ/mol) |
| --- | --- |
| NNc1ccc(C(=O)N[C@@H]2CCN[C@@H]3C[C@@H]3C2)nc1Cl | 0.0 |
| NNc1ccc(C(=O)N[C@@H]2CCN[C@H]3C[C@H]3C2)nc1Cl | 3.8 |
| NNc1ccc(C(=O)N[C@@H]2CCN[C@H]3C[C@@H]3C2)nc1Cl | 44.3 |
| NNc1ccc(C(=O)N[C@@H]2CCN[C@@H]3C[C@H]3C2)nc1Cl | 49.1 |

**C4H4F4O (±0.8 kJ/mol)**

| isomer | relative enthalpy (kJ/mol) |
| --- | --- |
| F[C@@H]1C[C@H]1OC(F)(F)F | 0.0 |
| F[C@@H]1C[C@@H]1OC(F)(F)F | 9.7 |